Bond dissociation enthalpies, computed (isolated molecules, 298.15 K, machine-learned potential, ±1.9 kJ/mol):

CSCN(C)C=CN:

bond	radicals formed	bond dissociation enthalpy (kJ/mol)
C-S	methyl radical, [CH3] + CN(C=CN)C[S]	288
C-S	C[S] + [CH2]N(C)C=CN	279
C-N	[CH2]SC + C[N]C=CN	217
C-N	CSC[N]C=CN + methyl radical, [CH3]	241
C-N	C[N]CSC + [CH]=CN	395
C-N	[CH]=CN(C)CSC + amino radical, [NH2]	422
C-H	[CH2]SCN(C)C=CN + hydrogen atom, [H]	391
C-H	CS[CH]N(C)C=CN + hydrogen atom, [H]	374
C-H	[CH2]N(C=CN)CSC + hydrogen atom, [H]	385
C-H	CSCN(C)[C]=CN + hydrogen atom, [H]	437
C-H	CSCN(C)C=[C]N + hydrogen atom, [H]	447
N-H	CSCN(C)C=C[NH] + hydrogen atom, [H]	334

C#CC=CN=[N+]=[N-]:

bond	radicals formed	bond dissociation enthalpy (kJ/mol)
C-C	[C]#C + [CH]=CN=[N+]=[N-]	586
C-N	[CH]=CC#C + [N]=[N+]=[N-]	370
C-H	[C]#CC=CN=[N+]=[N-] + hydrogen atom, [H]	534
C-H	C#C[C]=CN=[N+]=[N-] + hydrogen atom, [H]	436
C-H	C#CC=[C]N=[N+]=[N-] + hydrogen atom, [H]	460

C#CCC=CN=[N+]=[N-]:

bond	radicals formed	bond dissociation enthalpy (kJ/mol)
C-C	[C]#C + [CH2]C=CN=[N+]=[N-]	447
C-C	C#C[CH2] + [CH]=CN=[N+]=[N-]	382
C-N	[CH]=CCC#C + [N]=[N+]=[N-]	364
C-H	[C]#CCC=CN=[N+]=[N-] + hydrogen atom, [H]	559
C-H	C#C[CH]C=CN=[N+]=[N-] + hydrogen atom, [H]	318
C-H	C#CC[C]=CN=[N+]=[N-] + hydrogen atom, [H]	471
C-H	C#CCC=[C]N=[N+]=[N-] + hydrogen atom, [H]	457

C=C(C)C=CN=[N+]=[N-]:

bond	radicals formed	bond dissociation enthalpy (kJ/mol)
C-C	C=[C]C=CN=[N+]=[N-] + methyl radical, [CH3]	376
C-C	C=[C]C + [CH]=CN=[N+]=[N-]	484
C-N	[CH]=CC(=C)C + [N]=[N+]=[N-]	363
C-H	[CH]=C(C)C=CN=[N+]=[N-] + hydrogen atom, [H]	472
C-H	[CH2]C(=C)C=CN=[N+]=[N-] + hydrogen atom, [H]	381
C-H	C=C(C)[C]=CN=[N+]=[N-] + hydrogen atom, [H]	447
C-H	C=C(C)C=[C]N=[N+]=[N-] + hydrogen atom, [H]	453

C=CC=CN=[N+]=[N-]:

bond	radicals formed	bond dissociation enthalpy (kJ/mol)
C-C	vinyl radical, [CH]=C + [CH]=CN=[N+]=[N-]	493
C-N	[CH]=CC=C + [N]=[N+]=[N-]	365
C-H	[CH]=CC=CN=[N+]=[N-] + hydrogen atom, [H]	468
C-H	C=[C]C=CN=[N+]=[N-] + hydrogen atom, [H]	414
C-H	C=C[C]=CN=[N+]=[N-] + hydrogen atom, [H]	443
C-H	C=CC=[C]N=[N+]=[N-] + hydrogen atom, [H]	455

C=CCC=CN=[N+]=[N-]:

bond	radicals formed	bond dissociation enthalpy (kJ/mol)
C-C	vinyl radical, [CH]=C + [CH2]C=CN=[N+]=[N-]	346
C-C	allyl radical, [CH2]C=C + [CH]=CN=[N+]=[N-]	369
C-N	[CH]=CCC=C + [N]=[N+]=[N-]	362
C-H	[CH]=CCC=CN=[N+]=[N-] + hydrogen atom, [H]	465
C-H	C=[C]CC=CN=[N+]=[N-] + hydrogen atom, [H]	452
C-H	C=C[CH]C=CN=[N+]=[N-] + hydrogen atom, [H]	308
C-H	C=CC[C]=CN=[N+]=[N-] + hydrogen atom, [H]	467
C-H	C=CCC=[C]N=[N+]=[N-] + hydrogen atom, [H]	455

CC#CC=CN=[N+]=[N-]:

bond	radicals formed	bond dissociation enthalpy (kJ/mol)
C-C	methyl radical, [CH3] + [C]#CC=CN=[N+]=[N-]	503
C-C	[C]#CC + [CH]=CN=[N+]=[N-]	585
C-N	[CH]=CC#CC + [N]=[N+]=[N-]	370
C-H	[CH2]C#CC=CN=[N+]=[N-] + hydrogen atom, [H]	362
C-H	CC#C[C]=CN=[N+]=[N-] + hydrogen atom, [H]	432
C-H	CC#CC=[C]N=[N+]=[N-] + hydrogen atom, [H]	460

CC(=O)NC=CN=[N+]=[N-]:

bond	radicals formed	bond dissociation enthalpy (kJ/mol)
C-C	methyl radical, [CH3] + [N-]=[N+]=NC=CN[C]=O	376
C-N	acetyl radical, C[C]=O + [N-]=[N+]=NC=C[NH]	330
C-N	CC([NH])=O + [CH]=CN=[N+]=[N-]	472
C-N	[CH]=CNC(C)=O + [N]=[N+]=[N-]	370
C-H	[CH2]C(=O)NC=CN=[N+]=[N-] + hydrogen atom, [H]	409
N-H	CC(=O)[N]C=CN=[N+]=[N-] + hydrogen atom, [H]	381
C-H	CC(=O)N[C]=CN=[N+]=[N-] + hydrogen atom, [H]	471
C-H	CC(=O)NC=[C]N=[N+]=[N-] + hydrogen atom, [H]	467